Bond strengths of CC(=O)CC(O)COS(C)(=O)=O (calculated, gas phase, 298.15 K, ±0.5 kcal/mol)

bond	radicals formed	bond dissociation enthalpy (kcal/mol)
C-C	methyl radical, [CH3] + CS(=O)(=O)OCC(O)C[C]=O	87.6
C-C	acetyl radical, C[C]=O + [CH2]C(O)COS(C)(=O)=O	86.1
C-C	[CH2]C(C)=O + CS(=O)(=O)OC[CH]O	79.9
C-O	CC(=O)C[CH]COS(C)(=O)=O + hydroxyl radical, [OH]	97.1
C-C	CC(=O)C[CH]O + [CH2]OS(C)(=O)=O	88.1
C-O	[CH2]C(O)CC(C)=O + CS([O])(=O)=O	89.8
O-S	CC(=O)CC(O)C[O] + C[S](=O)=O	81.6
C-S	CC(=O)CC(O)CO[S](=O)=O + methyl radical, [CH3]	79.8
C-H	[CH2]C(=O)CC(O)COS(C)(=O)=O + hydrogen atom, [H]	97.2
C-H	CC(=O)[CH]C(O)COS(C)(=O)=O + hydrogen atom, [H]	94.5
C-H	CC(=O)C[C](O)COS(C)(=O)=O + hydrogen atom, [H]	92.8
O-H	CC(=O)CC([O])COS(C)(=O)=O + hydrogen atom, [H]	108.0
C-H	CC(=O)CC(O)[CH]OS(C)(=O)=O + hydrogen atom, [H]	99.5
C-H	[CH2]S(=O)(=O)OCC(O)CC(C)=O + hydrogen atom, [H]	104.5